Calculated geometry and vibrations (isolated molecules, Å, at the energy minimum):

O=C(/C=C/F)Cc1ccncc1, C9H8FNO

Harmonic vibrations (cm^-1): 23, 34, 54, 108, 162, 224, 243, 311, 379, 383, 454, 480, 534, 616, 678, 706, 763, 817, 846, 878, 888, 925, 947, 968, 982, 1006, 1008, 1088, 1093, 1112, 1177, 1218, 1231, 1244, 1267, 1308, 1326, 1339, 1372, 1446, 1475, 1531, 1611, 1646, 1684, 1756, 3055, 3125, 3171, 3174, 3188, 3192, 3204, 3228
Zero-point energy: 95.3 kcal/mol
Entropy at 298.15 K (vibrations below 60 cm^-1 counted as 60): 434.8 J/(mol K)
Rotational constants (GHz): 1.548, 0.518, 0.458

20
C9H8FNO
O -0.1111 -2.3325 1.6862
C -0.2095 -1.7489 0.6261
C 0.7539 -1.9375 -0.4819
C 1.7493 -2.8062 -0.3373
F 2.6348 -3.0206 -1.3061
C -1.3322 -0.7597 0.3666
C -0.7787 0.6240 0.1509
C -0.1245 1.2907 1.1845
C 0.4018 2.5528 0.9469
N 0.3249 3.1827 -0.2296
C -0.3015 2.5374 -1.2142
C -0.8633 1.2724 -1.0756
H 0.6458 -1.3738 -1.3977
H 1.9229 -3.3974 0.5495
H -1.8875 -1.0787 -0.5172
H -1.9942 -0.7862 1.2296
H -0.0230 0.8324 2.1594
H 0.9120 3.0868 1.7379
H -0.3581 3.0557 -2.1628
H -1.3620 0.8066 -1.9151

O=C(/C=C/O)CB(O)O, C4H7BO4

Harmonic vibrations (cm^-1): 14, 76, 130, 144, 210, 243, 334, 354, 411, 482, 515, 523, 576, 620, 678, 806, 824, 852, 882, 900, 993, 1036, 1127, 1148, 1156, 1182, 1251, 1325, 1357, 1400, 1406, 1434, 1463, 1686, 1697, 3025, 3114, 3168, 3228, 3640, 3806, 3853
Zero-point energy: 75.9 kcal/mol
Entropy at 298.15 K (vibrations below 60 cm^-1 counted as 60): 401.8 J/(mol K)
Rotational constants (GHz): 3.439, 0.752, 0.628

16
C4H7BO4
O -1.9150 -0.3361 -0.1772
C -0.8137 0.1672 0.0244
C -0.6882 1.6226 -0.0472
C 0.4425 2.2955 0.2091
O 0.5835 3.6319 0.1689
C 0.3744 -0.6969 0.3685
B 0.3194 -2.1744 -0.2124
O 1.4961 -2.8609 -0.2574
O -0.8263 -2.7606 -0.6243
H -1.5972 2.1510 -0.3097
H 1.3682 1.8136 0.4839
H -0.2573 4.0349 -0.0682
H 0.3837 -0.7893 1.4609
H 1.3182 -0.2237 0.1052
H 1.3655 -3.7508 -0.5923
H -1.5537 -2.1242 -0.5322

O=C(/C=C\O)CB(O)O, C4H7BO4

Harmonic vibrations (cm^-1): 38, 75, 104, 183, 271, 316, 368, 378, 433, 479, 560, 612, 650, 763, 784, 803, 824, 881, 917, 956, 1028, 1036, 1104, 1119, 1120, 1158, 1278, 1304, 1379, 1402, 1444, 1463, 1498, 1619, 1683, 3028, 3123, 3187, 3236, 3283, 3706, 3851
Zero-point energy: 76.4 kcal/mol
Entropy at 298.15 K (vibrations below 60 cm^-1 counted as 60): 391.9 J/(mol K)
Rotational constants (GHz): 4.269, 0.803, 0.709

16
C4H7BO4
O -0.6470 0.7293 -1.0322
C -0.1371 0.4858 0.0805
C -0.8320 0.8225 1.2987
C -2.0502 1.4198 1.2548
O -2.6908 1.7396 0.1470
C 1.2100 -0.1649 0.1495
B 1.3858 -1.3824 -0.8565
O 0.6953 -1.4656 -2.0179
O 2.2904 -2.3434 -0.5273
H -0.3857 0.6037 2.2545
H -2.5905 1.6808 2.1553
H -2.1026 1.4517 -0.5944
H 1.9364 0.5907 -0.1711
H 1.4713 -0.4400 1.1687
H 0.0952 -0.7112 -2.1002
H 2.3516 -3.0163 -1.2093

O=C(/C=C/O)C[C@H]1CO1, C6H8O3

Harmonic vibrations (cm^-1): 49, 90, 138, 145, 191, 236, 342, 361, 445, 509, 530, 574, 695, 798, 844, 876, 883, 959, 972, 998, 1098, 1111, 1149, 1162, 1174, 1213, 1246, 1284, 1303, 1328, 1360, 1412, 1446, 1473, 1534, 1690, 1717, 3061, 3115, 3120, 3144, 3167, 3211, 3227, 3805
Zero-point energy: 84.6 kcal/mol
Entropy at 298.15 K (vibrations below 60 cm^-1 counted as 60): 394.7 J/(mol K)
Rotational constants (GHz): 1.986, 1.255, 0.818

17
C6H8O3
O -2.5812 -0.4444 -0.5963
C -1.4944 -0.3931 -0.0454
C -0.8704 -1.6080 0.4764
C 0.3660 -1.6494 0.9949
O 0.9730 -2.7530 1.4678
C -0.7822 0.9457 0.0743
C 0.2451 1.1346 -1.0091
C 1.3533 2.0700 -0.8399
O 1.5661 0.6579 -0.7293
H -1.4682 -2.5080 0.3919
H 1.0108 -0.7855 1.0553
H 0.3798 -3.5050 1.3778
H -1.5530 1.7083 -0.0300
H -0.2983 1.0617 1.0442
H -0.0916 0.9207 -2.0174
H 1.8058 2.5317 -1.7070
H 1.4393 2.6157 0.0916

O=C(/C=C/O)CCCO, C6H10O3

Harmonic vibrations (cm^-1): 35, 95, 99, 165, 202, 218, 225, 317, 401, 463, 508, 538, 578, 599, 735, 801, 836, 870, 938, 958, 1016, 1050, 1054, 1104, 1136, 1157, 1200, 1225, 1293, 1324, 1331, 1347, 1381, 1413, 1422, 1440, 1484, 1499, 1517, 1655, 1732, 3021, 3036, 3063, 3088, 3102, 3124, 3173, 3221, 3748, 3807
Zero-point energy: 99.7 kcal/mol
Entropy at 298.15 K (vibrations below 60 cm^-1 counted as 60): 405.6 J/(mol K)
Rotational constants (GHz): 3.498, 0.769, 0.728

19
C6H10O3
O -0.4942 1.3487 -0.9468
C 0.1297 0.3043 -0.8111
C -0.2900 -0.9497 -1.4507
C -1.4080 -0.9778 -2.1904
O -1.9140 -2.0426 -2.8307
C 1.3397 0.2529 0.0877
C 0.9293 -0.0203 1.5434
C -0.1688 0.9187 2.0321
O 0.1157 2.2764 1.7601
H 0.3131 -1.8380 -1.3096
H -2.0075 -0.0890 -2.3251
H -1.3464 -2.8053 -2.6852
H 1.8339 1.2211 0.0340
H 2.0361 -0.5145 -0.2502
H 1.8153 0.0948 2.1679
H 0.5830 -1.0513 1.6532
H -1.1268 0.6357 1.5866
H -0.2709 0.8272 3.1122
H -0.0693 2.4086 0.8227

O=C(/C=C\O)CCCO, C6H10O3

Harmonic vibrations (cm^-1): 43, 88, 103, 174, 213, 271, 323, 378, 390, 504, 540, 552, 692, 750, 787, 829, 873, 923, 931, 967, 1029, 1050, 1072, 1106, 1118, 1157, 1200, 1255, 1290, 1302, 1345, 1384, 1404, 1416, 1435, 1484, 1491, 1506, 1517, 1626, 1687, 3022, 3040, 3067, 3091, 3103, 3126, 3184, 3231, 3262, 3768
Zero-point energy: 100.2 kcal/mol
Entropy at 298.15 K (vibrations below 60 cm^-1 counted as 60): 395.7 J/(mol K)
Rotational constants (GHz): 3.145, 0.954, 0.838

19
C6H10O3
O -1.0575 -1.1290 0.2147
C -0.1867 -0.6482 -0.5339
C 1.0162 -1.3807 -0.8457
C 1.2202 -2.6176 -0.3244
O 0.3770 -3.2386 0.4773
C -0.3718 0.7399 -1.0784
C 0.1392 1.8000 -0.0895
C -0.4229 1.6220 1.3162
O -1.8304 1.4861 1.3261
H 1.7600 -0.9518 -1.4975
H 2.1120 -3.1914 -0.5401
H -0.3868 -2.6195 0.5941
H 0.1472 0.8434 -2.0305
H -1.4374 0.8910 -1.2421
H -0.1471 2.7783 -0.4755
H 1.2301 1.7728 -0.0376
H -0.1872 2.5005 1.9143
H 0.0458 0.7607 1.8008
H -2.0199 0.5822 1.0517